Effects of one substituent, computed (gas phase, 298.15 K, from a machine-learned potential, ±2 kJ/mol)

**Bond dissociation enthalpy**

substituent: molecule, product, bond dissociation enthalpy (kJ/mol)
bromo: O=C(CBr)C[N+](=O)[O-], O=[C]CBr + [CH2][N+](=O)[O-], 329
nitro: O=C(C[N+](=O)[O-])C[N+](=O)[O-], O=[C]C[N+](=O)[O-] + [CH2][N+](=O)[O-], 332
amino: NCC(=O)C[N+](=O)[O-], NC[C]=O + [CH2][N+](=O)[O-], 333
trifluoromethyl: O=C(C[N+](=O)[O-])CC(F)(F)F, O=[C]CC(F)(F)F + [CH2][N+](=O)[O-], 333
dimethylamino: CN(C)CC(=O)C[N+](=O)[O-], CN(C)C[C]=O + [CH2][N+](=O)[O-], 336
fluoro: O=C(CF)C[N+](=O)[O-], O=[C]CF + [CH2][N+](=O)[O-], 337
isopropyl: CC(C)CC(=O)C[N+](=O)[O-], CC(C)C[C]=O + [CH2][N+](=O)[O-], 337
ethyl: CCCC(=O)C[N+](=O)[O-], CCC[C]=O + [CH2][N+](=O)[O-], 337
methyl: CCC(=O)C[N+](=O)[O-], CC[C]=O + [CH2][N+](=O)[O-], 337
formyl: O=CCC(=O)C[N+](=O)[O-], O=[C]CC=O + [CH2][N+](=O)[O-], 338
phenyl: O=C(Cc1ccccc1)C[N+](=O)[O-], O=[C]Cc1ccccc1 + [CH2][N+](=O)[O-], 339
acetoxy: CC(=O)OCC(=O)C[N+](=O)[O-], CC(=O)OC[C]=O + [CH2][N+](=O)[O-], 340

**Oxidation of the C(=O)-H group with hydrogen peroxide with OO**

substituent: molecule, product, reaction enthalpy (kJ/mol)
carboxymethyl: O=CCC(CC(=O)O)CC(=O)O, O=C(O)CC(CC(=O)O)CC(=O)O + O, -378
H: O=CCCCC(=O)O, O=C(O)CCCC(=O)O + O, -371
tert-butyl: CC(C)(C)C(CC=O)CC(=O)O, CC(C)(C)C(CC(=O)O)CC(=O)O + O, -370
trifluoromethyl: O=CCC(CC(=O)O)C(F)(F)F, O=C(O)CC(CC(=O)O)C(F)(F)F + O, -370
cyclopropyl: O=CCC(CC(=O)O)C1CC1, O=C(O)CC(CC(=O)O)C1CC1 + O, -368
2-oxopropyl: CC(=O)CC(CC=O)CC(=O)O, CC(=O)CC(CC(=O)O)CC(=O)O + O, -367